**Deprotonation enthalpies, computed (isolated molecules, 298.15 K, ±0.5 kcal/mol)**

CSCNC(=O)CC(C)(C)C:

ion formed              atom  deprotonation enthalpy (kcal/mol)
CSC[N-]C(=O)CC(C)(C)C   N     351.9
CSCNC(=O)[CH-]C(C)(C)C  C     366.5

CSCNC(=O)CC(C)=O:

ion formed             atom  deprotonation enthalpy (kcal/mol)
CSCNC(=O)[CH-]C(C)=O   C     335.6
CSC[N-]C(=O)CC(C)=O    N     347.3
[CH2-]C(=O)CC(=O)NCSC  C     348.2